Bonds broken and formed (computed, isolated molecules, 298.15 K, bond dissociation enthalpies in kJ/mol, from a machine-learned potential, ±2 kJ/mol)

COCNS(=O)(=O)CN + C → CCNS(=O)(=O)CN + CO; broken C-O in COCNS(=O)(=O)CN 359, C-H in C 438; formed C-C in CCNS(=O)(=O)CN 360, O-H in CO 438; ΔH 797 - 798 = -1 kJ/mol